**Electron affinities of radicals, computed (isolated molecules, 298.15 K, machine-learned potential, ±0.5 kcal/mol)**

radical: anion; electron affinity (kcal/mol)
- C#CCC(=O)O[CH]C(C)=O: C#CCC(=O)O[CH-]C(C)=O; 50.0
- C#CCC(=O)OCC([CH2])=O: C#CCC(=O)OCC([CH2-])=O; 52.7
- C#C[CH]C(=O)OCC(C)=O: C#C[CH-]C(=O)OCC(C)=O; 56.0
- [C]#CCC(=O)OCC(C)=O: [C-]#CCC(=O)OCC(C)=O; 80.3